**Bonds broken and formed, calculated (gas phase, 298.15 K, bond dissociation enthalpies in kJ/mol, ±2 kJ/mol)**

O=C(CBr)NCCO + Cl -> ClCBr + O=CNCCO: ΔH 66.4 kJ/mol
  broken: C-C in O=C(CBr)NCCO 365.4, Cl-H in Cl 431.1
  formed: C-Cl in ClCBr 332.8, C-H in O=CNCCO 397.3